# Calculated electron affinities of radicals (gas phase, 298.15 K, from a machine-learned potential, ±2 kJ/mol)

radical: anion | electron affinity (kJ/mol)
- C=C[C]1CC(OC(C)=O)OC1=O: C=C[C-]1CC(OC(C)=O)OC1=O | 206.9
- [CH2]C(=O)OC1CC(C=C)C(=O)O1: C=CC1CC(OC([CH2-])=O)OC1=O | 224.6